Proton affinities of NC(O)(Cc1cccs1)c1ccc(F)cc1, computed (gas phase, 298.15 K, ±0.6 kcal/mol):

{"ion_formed": "[NH3+]C(O)(Cc1cccs1)c1ccc(F)cc1", "atom": "N", "proton_affinity_kcal_per_mol": 220.8}